Calculated positions (Å), a relaxed molecule. Atoms in the order of the SMILES, hydrogens last

C[S@@](=O)C[C@H](C(=O)O)c1ccc(Cl)cc1

atom	x (Å)	y (Å)	z (Å)
C1	-2.500	-1.584	-2.830
S2	-2.150	0.061	-2.204
O3	-3.280	0.442	-1.320
C4	-0.819	-0.456	-1.091
C5	-0.340	0.743	-0.281
C6	0.450	1.692	-1.157
O7	1.075	1.369	-2.135
O8	0.411	2.949	-0.690
C9	0.532	0.306	0.879
C10	1.776	-0.281	0.649
C11	2.568	-0.701	1.708
C12	2.107	-0.533	3.007
Cl13	3.091	-1.053	4.333
C14	0.872	0.047	3.260
C15	0.090	0.466	2.189
H16	-2.759	-2.228	-1.993
H17	-3.344	-1.493	-3.509
H18	-1.629	-1.959	-3.365
H19	-1.243	-1.211	-0.429
H20	-0.008	-0.875	-1.686
H21	-1.205	1.278	0.114
H22	0.971	3.478	-1.273
H23	2.137	-0.399	-0.365
H24	3.534	-1.152	1.535
H25	0.533	0.172	4.277
H26	-0.872	0.923	2.377

Bonds of each atom but hydrogen, with their lengths:
C1: S2 1.795, H16 1.087, H17 1.087, H18 1.089
S2: C1 1.795, O3 1.484, C4 1.810
O3: S2 1.484
C4: S2 1.810, C5 1.524, H19 1.090, H20 1.090
C5: C4 1.524, C6 1.514, C9 1.516, H21 1.091
C6: C5 1.514, O7 1.205, O8 1.342
O7: C6 1.205
O8: C6 1.342, H22 0.966
C9: C5 1.516, C10 1.395, C15 1.392
C10: C9 1.395, C11 1.387, H23 1.083
C11: C10 1.387, C12 1.389, H24 1.080
C12: C11 1.389, Cl13 1.731, C14 1.388
Cl13: C12 1.731
C14: C12 1.388, C15 1.391, H25 1.079
C15: C9 1.392, C14 1.391, H26 1.081

Angles: C1–S2–O3 107°, C1–S2–C4 96°, O3–S2–C4 105°, S2–C4–C5 109°, C4–C5–C6 110°, C4–C5–C9 111°, C6–C5–C9 109°, C5–C6–O7 125°, C5–C6–O8 112°, O7–C6–O8 123°, C5–C9–C10 121°, C5–C9–C15 120°, C10–C9–C15 119°, C9–C10–C11 121°, C10–C11–C12 119°, C11–C12–Cl13 119°, C11–C12–C14 121°, Cl13–C12–C14 119°, C12–C14–C15 119°, C9–C15–C14 121°

C5 [C@H]: H21, C6, C9 anticlockwise seen from C4